## Conformers (calculated, isolated molecules, atoms numbered as in the SMILES, hydrogens last, from a machine-learned potential, ±0.4 kJ/mol)

### O=C1OC[C@H](c2cccs2)[C@H]1C1CCC1

| conformer | shape | relative energy (kJ/mol) |
| --- | --- | --- |
| 1 | C4-C5-C6-C7 121°; C5-C11-C12-C13 -174° | 0.0 |
| 2 | C4-C5-C6-C7 122°; C5-C11-C12-C13 69° | 0.7 |
| 3 | C4-C5-C6-C7 -62°; C5-C11-C12-C13 70° | 3.2 |
| 4 | C4-C5-C6-C7 -78°; C5-C11-C12-C13 -51° | 4.6 |
| 5 | C4-C5-C6-C7 -31°; C5-C11-C12-C13 -73° | 5.9 |

### C(=N/c1ccc[nH]1)/[C@H]1SCCC[C@H]2CCN[C@H]21

| conformer | shape | relative energy (kJ/mol) |
| --- | --- | --- |
| 1 | C1-N2-C3-C4 -153°; N2-C1-C8-S9 128°; hydrogen bond N7-H···N16 1.90 Å | 0.0 |
| 2 | C1-N2-C3-C4 -18°; N2-C1-C8-S9 82° | 2.2 |
| 3 | C1-N2-C3-C4 -25°; N2-C1-C8-S9 89° | 11.4 |
| 4 | C1-N2-C3-C4 -5°; N2-C1-C8-S9 136° | 14.9 |
| 5 | C1-N2-C3-C4 -38°; N2-C1-C8-S9 134° | 15.3 |

### C(=N/c1ccc[nH]1)/[C@H]1SCCC[C@H]2CCN[C@@H]21

| conformer | shape | relative energy (kJ/mol) |
| --- | --- | --- |
| 1 | C1-N2-C3-C4 -147°; N2-C1-C8-S9 129°; hydrogen bond N7-H···N16 1.96 Å | 0.0 |
| 2 | C1-N2-C3-C4 -145°; N2-C1-C8-S9 130°; hydrogen bond N7-H···N16 1.99 Å | 4.4 |
| 3 | C1-N2-C3-C4 -28°; N2-C1-C8-S9 95° | 7.9 |
| 4 | C1-N2-C3-C4 -29°; N2-C1-C8-S9 96° | 8.1 |
| 5 | C1-N2-C3-C4 32°; N2-C1-C8-S9 125° | 8.6 |

### C(=N/c1ccc[nH]1)/[C@H]1SCCC[C@@H]2CCN[C@@H]21

| conformer | shape | relative energy (kJ/mol) |
| --- | --- | --- |
| 1 | C1-N2-C3-C4 -29°; N2-C1-C8-S9 97° | 0.0 |
| 2 | C1-N2-C3-C4 32°; N2-C1-C8-S9 128° | 0.1 |
| 3 | C1-N2-C3-C4 -34°; N2-C1-C8-S9 98° | 2.9 |
| 4 | C1-N2-C3-C4 -88°; N2-C1-C8-S9 128° | 14.2 |
| 5 | C1-N2-C3-C4 55°; N2-C1-C8-S9 108° | 18.3 |

### NC[C@H]1COC(=O)[C@H]1Cc1ccccc1

| conformer | shape | relative energy (kJ/mol) |
| --- | --- | --- |
| 1 | H16-N1-C2-C3 72°; N1-C2-C3-C4 65°; C6-C8-C9-C10 -179°; C8-C9-C10-C11 -125° | 0.0 |
| 2 | H16-N1-C2-C3 -177°; N1-C2-C3-C4 -61°; C6-C8-C9-C10 -176°; C8-C9-C10-C11 -122° | 0.7 |
| 3 | H16-N1-C2-C3 56°; N1-C2-C3-C4 -55°; C6-C8-C9-C10 -174°; C8-C9-C10-C11 61° | 4.3 |
| 4 | H16-N1-C2-C3 -70°; N1-C2-C3-C4 -50°; C6-C8-C9-C10 -171°; C8-C9-C10-C11 60° | 6.5 |
| 5 | H16-N1-C2-C3 -169°; N1-C2-C3-C4 67°; C6-C8-C9-C10 -85°; C8-C9-C10-C11 -89° | 6.6 |

### NC[C@H]1COC(=O)[C@@H]1Cc1ccccc1

| conformer | shape | relative energy (kJ/mol) |
| --- | --- | --- |
| 1 | H16-N1-C2-C3 -175°; N1-C2-C3-C4 59°; C6-C8-C9-C10 -73°; C8-C9-C10-C11 -98° | 0.0 |
| 2 | H16-N1-C2-C3 -173°; N1-C2-C3-C4 58°; C6-C8-C9-C10 180°; C8-C9-C10-C11 -73° | 0.9 |
| 3 | H16-N1-C2-C3 82°; N1-C2-C3-C4 -62°; C6-C8-C9-C10 -73°; C8-C9-C10-C11 -100° | 2.8 |
| 4 | H16-N1-C2-C3 -175°; N1-C2-C3-C4 -63°; C6-C8-C9-C10 -65°; C8-C9-C10-C11 -98° | 3.0 |
| 5 | H16-N1-C2-C3 -61°; N1-C2-C3-C4 63°; C6-C8-C9-C10 -73°; C8-C9-C10-C11 -98° | 4.3 |